# Torsional profiles, calculated (gas phase, the rest relaxed at each angle, atoms numbered as in the SMILES, hydrogens last, machine-learned potential, ±0.4 kJ/mol)

## CC(=O)c1ccn[nH]1

C1-C2-C4-C5 angle (degrees): energy (kJ/mol)
- 0: 0
- 30: 6
- 60: 24
- 90: 42
- 120: 32
- 150: 19
- 180: 14
- 210: 19
- 240: 32
- 270: 42
- 300: 24
- 330: 6

## C#CCC[SiH3]

C2-C3-C4-Si5 angle (degrees): energy (kJ/mol)
- 0: 13
- 30: 6
- 60: 1
- 90: 5
- 120: 12
- 150: 5
- 180: 0
- 210: 5
- 240: 12
- 270: 5
- 300: 1
- 330: 6

## C#CBCP(C)C

C2-B3-C4-P5 angle (degrees): energy (kJ/mol)
- 0: 7
- 30: 6
- 60: 4
- 90: 0
- 120: 1
- 150: 5
- 180: 8
- 210: 5
- 240: 1
- 270: 0
- 300: 4
- 330: 6

## N#CC#CCCC#N

C4-C5-C6-C7 angle (degrees): energy (kJ/mol)
- 0: 20
- 30: 11
- 60: 2
- 90: 7
- 120: 14
- 150: 7
- 180: 0
- 210: 7
- 240: 14
- 270: 7
- 300: 2
- 330: 11

## C1=C[C@@H]2C(=C1)C=C[C@@H]2c1ccncc1

C7-C8-C9-C10 angle (degrees): energy (kJ/mol)
- 0: 6
- 30: 16
- 60: 12
- 90: 3
- 120: 0
- 150: 0
- 180: 6
- 210: 17
- 240: 12
- 270: 3
- 300: 0
- 330: 1